## Electron affinities of radicals, calculated (isolated molecules, 298.15 K, ±0.02 eV)

radical: anion; electron affinity (eV)
CCC[C](C=O)C1CC1: CCC[C-](C=O)C1CC1; 1.628
CN(C)[C](C=O)CS: CN(C)[C-](C=O)CS; 1.654
CN(C)C[CH]C=O: CN(C)C[CH-]C=O; 1.946
[CH2]S(=O)CC(C=O)C(=O)OC: [CH2-]S(=O)CC(C=O)C(=O)OC; 2.160
COC(=O)C([CH]S(C)=O)C=O: COC(=O)C(C=O)[CH-]S(C)=O; 2.180
C[C]([SiH3])C=O: C[C-]([SiH3])C=O; 2.238
CCC([CH]C(=O)O)C=O: CCC(C=O)[CH-]C(=O)O; 2.265
CN(C)C(C=O)C[S]: CN(C)C(C=O)C[S-]; 2.408
COC(=O)[C](C)C=O: COC(=O)[C-](C)C=O; 2.607
CCC[C](C#N)C=O: CCC[C-](C#N)C=O; 2.799
COC(=O)[C](C=O)CS(C)=O: COC(=O)[C-](C=O)CS(C)=O; 3.107
CCC(C=O)CC([O])=O: CCC(C=O)CC(=O)[O-]; 3.736